Bond dissociation enthalpies, calculated (isolated molecules, 298.15 K, from a machine-learned potential, ±0.02 eV)

CC#CCN=CB(O)O:

bond: radicals formed | bond dissociation enthalpy (eV)
B-O: CC#CCN=C[B]O + hydroxyl radical, [OH] | 6.613
C-C: methyl radical, [CH3] + [C]#CCN=CB(O)O | 5.464
O-H: CC#CCN=CB([O])O + hydrogen atom, [H] | 5.036
C-C: [C]#CC + [CH2]N=CB(O)O | 4.731
C-B: [CH]=NCC#CC + O[B]O | 4.585
C-H: CC#CCN=[C]B(O)O + hydrogen atom, [H] | 4.155
C-H: [CH2]C#CCN=CB(O)O + hydrogen atom, [H] | 3.961
C-H: CC#C[CH]N=CB(O)O + hydrogen atom, [H] | 3.407
C-N: [CH2]C#CC + [N]=CB(O)O | 2.646

O=[N+]([O-])C1CCC(C(F)(F)F)C1:

C-F: O=[N+]([O-])C1CCC([C](F)F)C1 + fluorine atom, [F] | 5.544
C-H: O=[N+]([O-])C1CC[C](C(F)(F)F)C1 + hydrogen atom, [H] | 4.315
C-C: O=[N+]([O-])C1C[CH]CC1 + F[C](F)F | 4.301
C-H: O=[N+]([O-])C1[CH]C(C(F)(F)F)CC1 + hydrogen atom, [H] | 4.295
C-H: O=[N+]([O-])C1C[CH]C(C(F)(F)F)C1 + hydrogen atom, [H] | 4.276
C-H: O=[N+]([O-])C1[CH]CC(C(F)(F)F)C1 + hydrogen atom, [H] | 4.251
C-H: O=[N+]([O-])[C]1CCC(C(F)(F)F)C1 + hydrogen atom, [H] | 4.068
C-N: O=[N+][O-] + FC(F)(F)C1C[CH]CC1 | 2.624

CC(=O)Nc1ccc(C(=O)N=[N+]=[N-])cc1:

C-H: CC(=O)Nc1c[c]c(C(=O)N=[N+]=[N-])cc1 + hydrogen atom, [H] | 4.922
C-H: CC(=O)Nc1[c]cc(C(=O)N=[N+]=[N-])cc1 + hydrogen atom, [H] | 4.914
C-N: CC([NH])=O + [N-]=[N+]=NC(=O)c1cc[c]cc1 | 4.803
C-C: CC(=O)Nc1cc[c]cc1 + [N-]=[N+]=N[C]=O | 4.609
C-H: [CH2]C(=O)Nc1ccc(C(=O)N=[N+]=[N-])cc1 + hydrogen atom, [H] | 4.248
N-H: CC(=O)[N]c1ccc(C(=O)N=[N+]=[N-])cc1 + hydrogen atom, [H] | 4.238
C-C: methyl radical, [CH3] + [N-]=[N+]=NC(=O)c1ccc(N[C]=O)cc1 | 3.838
C-N: acetyl radical, C[C]=O + [N-]=[N+]=NC(=O)c1ccc([NH])cc1 | 3.633
C-N: CC(=O)Nc1ccc([C]=O)cc1 + [N]=[N+]=[N-] | 3.431

CC(C)c1ccc2cccc(S)c2c1:

C-H: CC(C)c1ccc2cc[c]c(S)c2c1 + hydrogen atom, [H] | 4.913
C-H: CC(C)c1ccc2[c]ccc(S)c2c1 + hydrogen atom, [H] | 4.912
C-H: CC(C)c1ccc2c[c]cc(S)c2c1 + hydrogen atom, [H] | 4.895
C-H: CC(C)c1c[c]c2cccc(S)c2c1 + hydrogen atom, [H] | 4.892
C-H: CC(C)c1[c]cc2cccc(S)c2c1 + hydrogen atom, [H] | 4.864
C-H: CC(C)c1[c]c2c(S)cccc2cc1 + hydrogen atom, [H] | 4.804
C-H: [CH2]C(C)c1ccc2cccc(S)c2c1 + hydrogen atom, [H] | 4.405
C-C: isopropyl radical, C[CH]C + Sc1cccc2cc[c]cc12 | 4.388
C-S: CC(C)c1ccc2ccc[c]c2c1 + sulfanyl radical, [SH] | 3.805
C-H: C[C](C)c1ccc2cccc(S)c2c1 + hydrogen atom, [H] | 3.722
S-H: CC(C)c1ccc2cccc([S])c2c1 + hydrogen atom, [H] | 3.389
C-C: methyl radical, [CH3] + C[CH]c1ccc2cccc(S)c2c1 | 3.269

C=CCOC=CC#CC:

C-C: [CH]=COCC=C + [C]#CC | 6.022
C-C: [C]#CC=COCC=C + methyl radical, [CH3] | 5.118
C-H: [CH]=CCOC=CC#CC + hydrogen atom, [H] | 4.862
C-H: C=CCO[C]=CC#CC + hydrogen atom, [H] | 4.804
C-H: C=[C]COC=CC#CC + hydrogen atom, [H] | 4.742
C-O: C=CC[O] + [CH]=CC#CC | 4.462
C-H: C=CCOC=[C]C#CC + hydrogen atom, [H] | 4.444
C-C: vinyl radical, [CH]=C + [CH2]OC=CC#CC | 4.276
C-H: [CH2]C#CC=COCC=C + hydrogen atom, [H] | 3.801
C-H: C=C[CH]OC=CC#CC + hydrogen atom, [H] | 3.569
C-O: allyl radical, [CH2]C=C + CC#CC=C[O] | 1.821

O=[N+]([O-])CC=CC[N+](=O)[O-]:

C-H: O=[N+]([O-])C[C]=CC[N+](=O)[O-] + hydrogen atom, [H] | 4.831
C-C: [CH2][N+](=O)[O-] + [CH]=CC[N+](=O)[O-] | 4.358
C-H: O=[N+]([O-])[CH]C=CC[N+](=O)[O-] + hydrogen atom, [H] | 3.668
C-N: O=[N+][O-] + [CH2]C=CC[N+](=O)[O-] | 1.942